# Conformers of O[C@H](CBr)[C@@H](O)OC(F)(F)F (calculated, isolated molecules, atoms numbered as in the SMILES, hydrogens last, from a machine-learned potential, ±0.4 kJ/mol)

{"conformer": "1", "shape": "H12-O1-C2-C3 -180°; O1-C2-C3-Br4 -65°; O1-C2-C5-O6 -178°; C2-C5-O6-H17 -169°; C2-C5-O7-C8 152°", "relative_energy_kj_per_mol": 0.0}
{"conformer": "2", "shape": "H12-O1-C2-C3 167°; O1-C2-C3-Br4 173°; O1-C2-C5-O6 -55°; C2-C5-O6-H17 -176°; C2-C5-O7-C8 154°; hydrogen bond O1-H···O6 2.21 Å", "relative_energy_kj_per_mol": 0.8}
{"conformer": "3", "shape": "H12-O1-C2-C3 78°; O1-C2-C3-Br4 -61°; O1-C2-C5-O6 54°; C2-C5-O6-H17 57°; C2-C5-O7-C8 146°", "relative_energy_kj_per_mol": 1.3}
{"conformer": "4", "shape": "H12-O1-C2-C3 -54°; O1-C2-C3-Br4 64°; O1-C2-C5-O6 73°; C2-C5-O6-H17 -166°; C2-C5-O7-C8 149°", "relative_energy_kj_per_mol": 2.4}
{"conformer": "5", "shape": "H12-O1-C2-C3 -58°; O1-C2-C3-Br4 61°; O1-C2-C5-O6 172°; C2-C5-O6-H17 -177°; C2-C5-O7-C8 149°", "relative_energy_kj_per_mol": 2.6}